Reaction thermochemistry (computed, gas phase, 298.15 K, ±3 kJ/mol)

reaction: type; reaction enthalpy (kJ/mol); Gibbs energy of reaction (kJ/mol)
NCc1ccc(-c2ccccc2)cn1 + chlorine (ClCl) = NC(Cl)c1ccc(-c2ccccc2)cn1 + hydrogen chloride (Cl): chlorination of a saturated carbon; -145.9; -141.3
NCc1ccc(-c2ccccc2)cn1 + chlorine (ClCl) = NCc1ccc(-c2ccccc2Cl)cn1 + hydrogen chloride (Cl): chlorination of the aromatic ring; -116.5; -114.1
NCc1ccc(-c2ccccc2)cn1 + chlorine (ClCl) = NCc1ccc(-c2cccc(Cl)c2)cn1 + hydrogen chloride (Cl): chlorination of the aromatic ring; -120.7; -119.3
NCc1ccc(-c2ccccc2)cn1 + nitric acid (O[N+](=O)[O-]) = NCc1ncc(-c2ccccc2)cc1[N+](=O)[O-] + water (O): nitration of the aromatic ring with nitric acid; -112.2; -104.0
NCc1ccc(-c2ccccc2)cn1 + nitric acid (O[N+](=O)[O-]) = NCc1ccc(-c2ccccc2[N+](=O)[O-])cn1 + water (O): nitration of the aromatic ring with nitric acid; -108.1; -102.0
NCc1ccc(-c2ccccc2)nc1 + methane (C) = methylamine (CN) + Cc1ccc(-c2ccccc2)nc1: exchange of groups with methane; 17.7; 7.0
NCc1ccc(-c2ccccc2)nc1 + nitric acid (O[N+](=O)[O-]) = NCc1ccc(-c2ccccc2[N+](=O)[O-])nc1 + water (O): nitration of the aromatic ring with nitric acid; -109.1; -102.4
NCc1ccc(-c2ccccc2)nc1 + chlorine (ClCl) = NCc1cnc(-c2ccccc2)cc1Cl + hydrogen chloride (Cl): chlorination of the aromatic ring; -125.9; -121.9
NCc1ccc(-c2ccccc2)nc1 + chlorine (ClCl) = NC(Cl)c1ccc(-c2ccccc2)nc1 + hydrogen chloride (Cl): chlorination of a saturated carbon; -141.1; -136.5
NCc1ccc(-c2ccccc2)nc1 + chlorine (ClCl) = NCc1cnc(-c2ccccc2)c(Cl)c1 + hydrogen chloride (Cl): chlorination of the aromatic ring; -109.3; -106.7
NCc1ccc(-c2ccccc2)nc1 + nitric acid (O[N+](=O)[O-]) = NCc1ccc(-c2cccc([N+](=O)[O-])c2)nc1 + water (O): nitration of the aromatic ring with nitric acid; -130.2; -123.6
NCc1ccc(Br)nc1 + hydrogen chloride (Cl) = NCc1ccc(Cl)nc1 + hydrogen bromide (Br): exchange of bromine for chlorine; 2.4; 2.3
NCc1ccc(Br)nc1 + chlorine (ClCl) = NCc1cnc(Br)c(Cl)c1 + hydrogen chloride (Cl): chlorination of the aromatic ring; -111.5; -108.9
NCc1ccc(Br)nc1 + chlorine (ClCl) = NCc1ccc(Br)nc1Cl + hydrogen chloride (Cl): chlorination of the aromatic ring; -127.4; -124.6
NCc1ccc(Br)nc1 + nitric acid (O[N+](=O)[O-]) = NCc1cnc(Br)cc1[N+](=O)[O-] + water (O): nitration of the aromatic ring with nitric acid; -105.2; -97.1
NCc1ccc(Br)nc1 + methane (C) = methylamine (CN) + Cc1ccc(Br)nc1: exchange of groups with methane; 17.9; 7.7
NCc1ccc(Br)nc1 + nitric acid (O[N+](=O)[O-]) = NCc1ccc(Br)nc1[N+](=O)[O-] + water (O): nitration of the aromatic ring with nitric acid; -110.2; -103.3
NCc1ccc(Br)nc1 + chlorine (ClCl) = NC(Cl)c1ccc(Br)nc1 + hydrogen chloride (Cl): chlorination of a saturated carbon; -139.1; -135.0
NCc1ccc(C(=O)O)cn1 + nitric acid (O[N+](=O)[O-]) = NCc1ccc(C(=O)O)c([N+](=O)[O-])n1 + water (O): nitration of the aromatic ring with nitric acid; -96.9; -90.8
NCc1ccc(C(=O)O)cn1 + methanol (CO) = COC(=O)c1ccc(CN)nc1 + water (O): esterification with methanol; -21.4; -16.4
NCc1ccc(C(=O)O)cn1 + chlorine (ClCl) = NCc1ncc(C(=O)O)cc1Cl + hydrogen chloride (Cl): chlorination of the aromatic ring; -117.5; -115.7
NCc1ccc(C(=O)O)cn1 + chlorine (ClCl) = NC(Cl)c1ccc(C(=O)O)cn1 + hydrogen chloride (Cl): chlorination of a saturated carbon; -143.6; -139.7
NCc1ccc(C(=O)O)cn1 + methane (C) = Cc1ccc(CN)nc1 + formic acid (O=CO): exchange of groups with methane; 38.9; 27.6
NCc1ccc(C(=O)O)cn1 + chlorine (ClCl) = NCc1ccc(C(=O)O)c(Cl)n1 + hydrogen chloride (Cl): chlorination of the aromatic ring; -106.8; -104.3
NCc1ccc(C(=O)O)cn1 + nitric acid (O[N+](=O)[O-]) = NCc1ncc(C(=O)O)cc1[N+](=O)[O-] + water (O): nitration of the aromatic ring with nitric acid; -104.7; -96.9
NCc1ccc(C(N)=O)cn1 + water (O) = ammonia (N) + NCc1ccc(C(=O)O)cn1: hydrolysis of the C(=O)-N bond; 0.5; 1.3
NCc1ccc(C(N)=O)cn1 + nitric acid (O[N+](=O)[O-]) = NCc1cc([N+](=O)[O-])c(C(N)=O)cn1 + water (O): nitration of the aromatic ring with nitric acid; -94.5; -88.1
NCc1ccc(C(N)=O)cn1 + chlorine (ClCl) = NC(=O)c1ccc(C(N)Cl)nc1 + hydrogen chloride (Cl): chlorination of a saturated carbon; -144.4; -140.3
NCc1ccc(C(N)=O)cn1 + chlorine (ClCl) = NCc1ncc(C(N)=O)cc1Cl + hydrogen chloride (Cl): chlorination of the aromatic ring; -118.2; -116.3
NCc1ccc(C(N)=O)cn1 + chlorine (ClCl) = NCc1cc(Cl)c(C(N)=O)cn1 + hydrogen chloride (Cl): chlorination of the aromatic ring; -112.9; -109.9
NCc1ccc(C(N)=O)cn1 + methane (C) = Cc1ccc(CN)nc1 + formamide (NC=O): exchange of groups with methane; 32.5; 19.6
NCc1ccc(C(N)=O)cn1 + nitric acid (O[N+](=O)[O-]) = NCc1ncc(C(N)=O)cc1[N+](=O)[O-] + water (O): nitration of the aromatic ring with nitric acid; -105.9; -98.0
NCc1ccc(C=O)nc1 + hydrogen peroxide (OO) = NCc1ccc(C(=O)O)nc1 + water (O): oxidation of the C(=O)-H group with hydrogen peroxide; -368.8; -361.5
NCc1ccc(C=O)nc1 + methylamine (CN) = CN=Cc1ccc(CN)cn1 + water (O): imine formation with methylamine; -25.0; -19.8
NCc1ccc(C=O)nc1 + hydrogen cyanide (C#N) = N#CC(O)c1ccc(CN)cn1: addition of hydrogen cyanide to the carbonyl group; -52.0; -5.1
NCc1ccc(C=O)nc1 + water (O) = NCc1ccc(C(O)O)nc1: hydration of the carbonyl group; -24.1; 23.3
NCc1ccc(C=O)nc1 + hydrogen ([H][H]) = NCc1ccc(CO)nc1: hydrogenation of the C=O bond; -72.5; -36.6
NCc1ccc(C=O)nc1 + nitric acid (O[N+](=O)[O-]) = NCc1cnc(C=O)cc1[N+](=O)[O-] + water (O): nitration of the aromatic ring with nitric acid; -105.6; -97.6
NCc1ccc(C=O)nc1 + chlorine (ClCl) = NC(Cl)c1ccc(C=O)nc1 + hydrogen chloride (Cl): chlorination of a saturated carbon; -138.0; -133.8